Computed reaction enthalpies from bond strengths (isolated molecules, 298.15 K, bond dissociation enthalpies in kJ/mol, ±2 kJ/mol):

CC(=O)NCC(CO)C(F)F + O (water) -> CC(=O)NCO + OCCC(F)F
Broken: C-C in CC(=O)NCC(CO)C(F)F 371.8, O-H in O (water) 496.4
Formed: C-O in CC(=O)NCO 389.3, C-H in OCCC(F)F 430.4
ΔH = 868.2 - 819.7 = 48.5 kJ/mol

CN=C(CCC(=O)O)OC + CCl (chloromethane) -> CCC(=NC)OC + O=C(O)CCl
Broken: C-C in CN=C(CCC(=O)O)OC 331.9, C-Cl in CCl (chloromethane) 349.7
Formed: C-C in CCC(=NC)OC 345.0, C-Cl in O=C(O)CCl 317.5
ΔH = 681.6 - 662.5 = 19.1 kJ/mol

CC(=O)ON1CC(C)CC1=O + N (ammonia) -> CN (methylamine) + CC(=O)ON1CCCC1=O
Broken: C-C in CC(=O)ON1CC(C)CC1=O 373.1, N-H in N (ammonia) 448.6
Formed: C-N in CN (methylamine) 352.4, C-H in CC(=O)ON1CCCC1=O 414.6
ΔH = 821.7 - 767.0 = 54.7 kJ/mol

C=CC=C(C(=C)C)C(=O)CN + CCl (chloromethane) -> C=CC=C(C)C(=C)C + NCC(=O)Cl
Broken: C-C in C=CC=C(C(=C)C)C(=O)CN 355.2, C-Cl in CCl (chloromethane) 349.7
Formed: C-C in C=CC=C(C)C(=C)C 390.9, C-Cl in NCC(=O)Cl 353.3
ΔH = 704.9 - 744.2 = -39.3 kJ/mol

CS(=O)(=O)C(Cc1ccccc1)c1ccccc1 + ClCl (chlorine) -> CS(=O)(=O)C(c1ccccc1)C(Cl)c1ccccc1 + Cl (hydrogen chloride)
Broken: C-H in CS(=O)(=O)C(Cc1ccccc1)c1ccccc1 374.6, Cl-Cl in ClCl (chlorine) 242.0
Formed: C-Cl in CS(=O)(=O)C(c1ccccc1)C(Cl)c1ccccc1 292.1, H-Cl in Cl (hydrogen chloride) 431.1
ΔH = 616.6 - 723.2 = -106.6 kJ/mol